A distorted molecule: calculated positions (Å), relaxed positions (Å), forces (eV/Å, ±0.009) and work on the way back, half of force times distance (eV); atoms in the order of the SMILES, hydrogens last

C=COC(=O)CC:

atom x y z x0 y0 z0 Fx Fy Fz work
C1 -1.551 1.020 -2.778 -1.567 0.989 -2.761 1.943 -0.891 4.471 0.036
C2 -1.130 1.144 -1.433 -1.160 1.074 -1.503 -1.965 -1.119 -6.687 0.303
O3 -0.448 0.090 -0.992 -0.394 0.061 -0.964 1.516 -1.030 2.398 0.089
C4 0.002 0.202 0.296 -0.004 0.199 0.334 -0.810 3.118 2.891 0.053
O5 -0.283 1.219 1.020 -0.296 1.139 1.021 1.138 -3.887 -2.738 0.147
C6 0.849 -0.981 0.790 0.827 -0.978 0.754 -0.961 0.462 -2.805 0.062
C7 1.236 -0.864 2.205 1.300 -0.867 2.191 3.986 -0.552 0.085 0.128
H8 -1.350 0.116 -3.334 -1.313 0.144 -3.381 0.120 0.096 0.041 0.003
H9 -2.089 1.783 -3.197 -2.165 1.785 -3.176 -1.215 1.675 -0.986 0.037
H10 -1.372 1.938 -0.824 -1.378 1.888 -0.829 -0.128 1.365 1.351 -0.037
H11 0.268 -1.888 0.523 0.227 -1.875 0.592 0.243 0.358 0.427 0.012
H12 1.706 -1.016 0.088 1.665 -1.049 0.057 -0.222 0.012 0.468 -0.003
H13 1.949 -0.017 2.376 1.905 0.026 2.330 -0.939 -0.315 -0.281 0.020
H14 0.415 -0.751 2.830 0.455 -0.802 2.873 -1.252 -0.098 1.298 0.005
H15 1.931 -1.741 2.444 1.897 -1.736 2.460 -1.452 0.807 0.069 0.027

Sum of the work: 0.882 eV. Energy above the relaxed shape: 0.911 eV